Geometry and vibrations, computed (gas phase, Å, at the energy minimum)

**C=C(CO/C=C\[SiH3])C(F)F, C6H10F2OSi**

Frequencies (harmonic, cm-1): 30, 36, 54, 85, 94, 124, 198, 240, 310, 333, 379, 453, 507, 526, 570, 665, 684, 698, 731, 756, 797, 898, 948, 954, 963, 967, 969, 979, 995, 1049, 1105, 1123, 1146, 1220, 1298, 1313, 1381, 1390, 1403, 1437, 1462, 1502, 1657, 1718, 2242, 2254, 2256, 3044, 3104, 3128, 3136, 3159, 3189, 3257
Zero-point energy: 4.024 eV
Entropy at 298.15 K (vibrations below 60 cm^-1 counted as 60): 455.7 J/(mol K)
Rotational constants (GHz): 1.641, 0.623, 0.547

20
C=C(CO/C=C\[SiH3])C(F)F C6H10F2OSi
C -0.20 -1.58 -0.69
H -1.81 -1.98 -1.98
C -0.58 1.35 -0.48
C 0.51 -1.88 0.60
F 1.78 -2.28 0.32
C -0.65 2.22 0.53
H 1.28 1.24 2.20
F -0.09 -2.90 1.26
H -1.60 2.74 0.64
H 0.56 -1.02 1.26
C 0.43 -0.50 -1.52
Si 0.77 2.52 1.67
H 1.44 -0.78 -1.82
O 0.58 0.70 -0.76
H -1.73 -3.00 -0.43
H 1.89 3.22 1.00
H -1.41 1.12 -1.15
H -0.17 -0.31 -2.41
H 0.31 3.35 2.80
C -1.31 -2.22 -1.05

**C=C(CO/C=C\[SiH3])S(C)(=O)=O, C6H12O3SSi**

Frequencies (harmonic, cm-1): 39, 48, 60, 81, 98, 116, 172, 190, 212, 261, 304, 334, 338, 370, 430, 472, 490, 551, 624, 637, 678, 688, 723, 735, 800, 804, 946, 950, 955, 964, 968, 977, 981, 986, 992, 1043, 1138, 1166, 1223, 1263, 1330, 1356, 1366, 1382, 1406, 1446, 1456, 1461, 1496, 1653, 1688, 2232, 2253, 2259, 3054, 3062, 3112, 3151, 3164, 3166, 3185, 3195, 3252
Zero-point energy: 4.707 eV
Entropy at 298.15 K (vibrations below 60 cm^-1 counted as 60): 488.4 J/(mol K)
Rotational constants (GHz): 1.517, 0.472, 0.442

23
C=C(CO/C=C\[SiH3])S(C)(=O)=O C6H12O3SSi
H -0.28 -4.66 -0.70
C -0.98 -0.81 -1.31
H 2.24 0.22 1.26
C -0.25 1.77 0.75
H 0.64 -2.95 0.71
H 0.53 3.00 2.26
H -1.24 2.47 2.46
O 0.90 1.82 -1.56
Si -0.52 -3.32 -0.14
H -1.72 -3.36 0.72
S 1.27 1.81 -0.17
H -2.27 1.12 0.75
C -0.72 -2.11 -1.53
O 2.09 2.85 0.37
H -0.64 -2.41 -2.56
C 2.05 0.27 0.19
H 2.99 0.29 -0.37
O -1.09 -0.34 -0.04
C -1.39 1.04 0.11
H 1.42 -0.55 -0.14
C -0.32 2.45 1.89
H -1.62 1.49 -0.86
H -1.09 -0.07 -2.10

**C=C(CO/C=C/[SiH3])[N+](=O)[O-], C5H9NO3Si**

Frequencies (harmonic, cm-1): 42, 61, 81, 85, 147, 166, 201, 235, 306, 328, 382, 410, 515, 585, 646, 650, 666, 704, 818, 834, 869, 895, 953, 953, 958, 976, 982, 987, 1021, 1059, 1200, 1220, 1264, 1266, 1379, 1385, 1405, 1440, 1506, 1592, 1645, 1724, 2248, 2249, 2254, 3038, 3081, 3171, 3187, 3193, 3294
Zero-point energy: 3.735 eV
Entropy at 298.15 K (vibrations below 60 cm^-1 counted as 60): 445.7 J/(mol K)
Rotational constants (GHz): 3.302, 0.402, 0.360

19
C=C(CO/C=C/[SiH3])[N+](=O)[O-] C5H9NO3Si
H 1.24 -2.15 -0.13
C 0.25 1.11 2.87
H 0.17 1.30 -0.35
N -1.08 2.70 1.64
H 1.22 -1.81 -4.09
C 0.15 -1.13 -1.65
H 1.32 -3.47 -2.35
H -1.29 0.43 0.11
H -0.76 -2.99 -3.46
H 0.14 1.75 3.73
H -0.44 -0.26 -1.89
H 0.81 0.20 2.94
O -1.58 2.95 0.55
Si 0.49 -2.40 -2.95
C -0.31 1.45 1.72
C -0.28 0.69 0.43
O 0.49 -0.47 0.66
C 0.64 -1.29 -0.41
O -1.18 3.40 2.63

**C=C(CO/C=C/[SiH3])c1ccc(F)cc1, C11H13FOSi**

Frequencies (harmonic, cm-1): 24, 33, 62, 93, 118, 126, 152, 186, 214, 235, 302, 313, 361, 404, 422, 474, 492, 506, 568, 625, 645, 650, 667, 695, 722, 758, 813, 826, 844, 856, 872, 929, 953, 953, 957, 976, 980, 983, 990, 1012, 1033, 1037, 1121, 1138, 1182, 1200, 1260, 1262, 1271, 1306, 1328, 1349, 1374, 1407, 1437, 1463, 1516, 1555, 1635, 1640, 1658, 1687, 2241, 2247, 2249, 3012, 3071, 3154, 3172, 3186, 3197, 3198, 3217, 3219, 3244
Zero-point energy: 5.645 eV
Entropy at 298.15 K (vibrations below 60 cm^-1 counted as 60): 501.3 J/(mol K)
Rotational constants (GHz): 1.163, 0.240, 0.207

27
C=C(CO/C=C/[SiH3])c1ccc(F)cc1 C11H13FOSi
C 2.32 -1.09 3.11
H 1.44 -0.86 -0.12
C 1.74 0.06 3.62
H 0.43 0.55 -1.44
C 1.52 -0.59 0.92
C -0.34 0.96 -0.78
C 2.22 -1.43 1.78
H 0.68 3.31 1.52
Si -2.58 -1.58 -3.98
H -0.35 3.49 0.00
O -1.25 -0.08 -0.43
H -1.02 0.26 -3.11
H -1.65 -2.30 -4.88
F 2.98 -1.91 3.94
H 1.83 0.28 4.67
H -3.38 -2.57 -3.23
C -1.67 -0.53 -2.77
C 0.95 0.60 1.39
H 2.67 -2.35 1.42
H -0.87 1.74 -1.33
C 0.26 1.53 0.47
C 1.06 0.90 2.75
H -3.48 -0.77 -4.83
C -1.82 -0.74 -1.45
H 0.58 1.78 3.14
C 0.19 2.85 0.68
H -2.47 -1.52 -1.06

**C=C(CO/C=C\[Si](C)(C)C)CC(=O)O, C10H18O3Si**

Frequencies (harmonic, cm-1): 13, 28, 37, 44, 73, 83, 100, 154, 166, 169, 172, 179, 187, 210, 224, 226, 249, 346, 360, 397, 419, 486, 500, 559, 598, 646, 652, 675, 677, 696, 701, 709, 727, 740, 773, 792, 862, 864, 868, 876, 903, 934, 954, 963, 978, 1004, 1063, 1124, 1161, 1222, 1227, 1279, 1284, 1292, 1297, 1305, 1344, 1385, 1404, 1413, 1447, 1457, 1462, 1463, 1468, 1471, 1473, 1480, 1501, 1652, 1709, 1816, 3026, 3026, 3026, 3040, 3054, 3104, 3105, 3108, 3110, 3110, 3117, 3119, 3130, 3136, 3145, 3165, 3234, 3772
Zero-point energy: 7.172 eV
Entropy at 298.15 K (vibrations below 60 cm^-1 counted as 60): 575.7 J/(mol K)
Rotational constants (GHz): 0.882, 0.351, 0.298

32
C=C(CO/C=C\[Si](C)(C)C)CC(=O)O C10H18O3Si
H 1.90 -0.23 2.34
H -2.88 -0.57 0.18
H -0.55 -2.94 -1.81
C -0.86 -2.01 -1.34
O -1.04 -0.12 0.85
H 1.97 0.50 -1.48
O -0.89 -0.97 -3.46
H -1.56 -4.39 -0.24
C 1.15 0.16 1.66
C -1.63 -2.28 -0.08
C -1.64 -1.22 -2.36
C 1.31 1.32 -1.18
C 0.00 -0.53 1.63
C 0.29 3.04 1.12
H -2.44 -1.40 1.69
H -0.19 -1.42 2.23
H 0.05 -1.45 -1.13
C -1.86 -3.52 0.34
O -2.78 -0.84 -2.26
H 1.57 2.19 -1.77
H 0.38 3.29 2.17
H -2.37 -3.71 1.28
Si 1.49 1.69 0.65
C 3.24 2.23 1.01
H 3.37 2.46 2.07
H 3.50 3.12 0.44
H -1.44 -0.47 -4.06
C -2.08 -1.09 0.71
H 0.49 3.95 0.54
H 0.29 1.04 -1.42
H 3.96 1.45 0.75
H -0.73 2.73 0.92

**C=C(CO/C=C/c1ccc(C#N)cc1)C(C)(C)C, C16H19NO**

Frequencies (harmonic, cm-1): 15, 28, 36, 58, 82, 97, 146, 168, 193, 201, 248, 260, 280, 287, 296, 324, 337, 364, 370, 378, 388, 406, 453, 474, 480, 521, 551, 557, 566, 593, 658, 734, 738, 746, 766, 817, 845, 863, 872, 885, 932, 944, 946, 956, 960, 962, 975, 986, 998, 1036, 1037, 1052, 1061, 1130, 1175, 1197, 1206, 1228, 1244, 1252, 1268, 1303, 1313, 1325, 1337, 1353, 1373, 1398, 1401, 1411, 1427, 1444, 1449, 1487, 1492, 1498, 1504, 1513, 1516, 1530, 1548, 1601, 1656, 1689, 1700, 2277, 3026, 3030, 3035, 3042, 3098, 3104, 3107, 3108, 3111, 3113, 3117, 3168, 3180, 3192, 3200, 3203, 3209, 3211, 3257
Zero-point energy: 8.474 eV
Entropy at 298.15 K (vibrations below 60 cm^-1 counted as 60): 567.3 J/(mol K)
Rotational constants (GHz): 0.991, 0.159, 0.147

37
C=C(CO/C=C/c1ccc(C#N)cc1)C(C)(C)C C16H19NO
H 0.19 -1.23 3.48
H 0.49 -3.70 1.67
C 0.61 0.39 -1.14
H 0.65 0.12 -0.10
C 0.98 1.76 -1.47
H -3.06 -2.57 2.31
C 1.76 4.41 -1.98
C 2.15 5.76 -2.24
C -1.19 -1.88 0.38
H -0.37 -3.68 3.21
H -0.03 -3.38 -0.61
H -2.65 -0.86 2.56
H 1.03 -1.22 1.93
N 2.46 6.86 -2.45
H -2.38 -1.24 -1.23
H 0.17 -0.30 -3.11
C -2.30 -1.38 -0.16
H -3.15 -1.10 0.44
C -0.99 -2.09 1.87
C 1.65 2.52 -0.50
H -2.10 -2.08 3.71
H 2.55 4.40 0.02
H 0.86 4.13 -3.91
C 0.23 -0.52 -2.05
C -0.48 -3.52 2.13
C 0.05 -1.09 2.40
H 0.92 -2.00 -0.07
H -1.19 -4.25 1.75
O -0.12 -1.81 -1.84
C 1.09 3.67 -2.96
C -0.04 -2.29 -0.50
C 0.70 2.37 -2.70
H 1.87 2.07 0.46
C 2.04 3.83 -0.74
C -2.28 -1.89 2.65
H 0.16 1.83 -3.46
H -0.29 -0.07 2.24